Conformers, computed (isolated molecules, atoms numbered as in the SMILES, hydrogens last, ±0.1 kcal/mol)

OB(O)[C@@H](O)[C@@H](O)CCCl

| conformer | shape | ΔE (kcal/mol) |
| --- | --- | --- |
| 1 | H11-O1-B2-O3 -1°; O1-B2-O3-H12 -178°; O1-B2-C4-O5 178°; B2-C4-O5-H14 -168°; B2-C4-C6-O7 -53°; hydrogen bond O3-H···O5 2.11 Å | 0.00 |
| 2 | H11-O1-B2-O3 1°; O1-B2-O3-H12 -176°; O1-B2-C4-O5 15°; B2-C4-O5-H14 -12°; B2-C4-C6-O7 61°; hydrogen bond O3-H···O7 1.96 Å; hydrogen bond O5-H···O1 2.17 Å | 0.20 |
| 3 | H11-O1-B2-O3 1°; O1-B2-O3-H12 -177°; O1-B2-C4-O5 88°; B2-C4-O5-H14 -55°; B2-C4-C6-O7 -56°; hydrogen bond O3-H···O7 1.96 Å | 2.67 |

OB(O)[C@@H](O)[C@H](O)CCCl

| conformer | shape | ΔE (kcal/mol) |
| --- | --- | --- |
| 1 | H11-O1-B2-O3 -179°; O1-B2-O3-H12 -2°; O1-B2-C4-O5 4°; B2-C4-O5-H14 -156°; B2-C4-C6-O7 -55°; hydrogen bond O1-H···O5 2.16 Å | 0.00 |
| 2 | H11-O1-B2-O3 2°; O1-B2-O3-H12 -177°; O1-B2-C4-O5 9°; B2-C4-O5-H14 -14°; B2-C4-C6-O7 -61°; hydrogen bond O5-H···O1 2.12 Å; hydrogen bond O7-H···O5 2.27 Å | 1.35 |
| 3 | H11-O1-B2-O3 180°; O1-B2-O3-H12 -177°; O1-B2-C4-O5 9°; B2-C4-O5-H14 -175°; B2-C4-C6-O7 67°; hydrogen bond O1-H···O5 2.16 Å; hydrogen bond O3-H···O7 2.05 Å | 2.26 |
| 4 | H11-O1-B2-O3 -178°; O1-B2-O3-H12 0°; O1-B2-C4-O5 9°; B2-C4-O5-H14 84°; B2-C4-C6-O7 -64°; hydrogen bond O1-H···O5 2.23 Å; hydrogen bond O5-H···O7 2.21 Å | 2.32 |

OB(O)[C@@H](O)[C@H](O)COC(F)(F)F

| conformer | shape | ΔE (kcal/mol) |
| --- | --- | --- |
| 1 | H14-O1-B2-O3 -1°; O1-B2-O3-H15 -179°; O1-B2-C4-O5 -172°; B2-C4-O5-H17 83°; B2-C4-C6-O7 -68°; hydrogen bond O3-H···O5 2.23 Å; hydrogen bond O5-H···O7 2.18 Å | 0.00 |
| 2 | H14-O1-B2-O3 -178°; O1-B2-O3-H15 -178°; O1-B2-C4-O5 -172°; B2-C4-O5-H17 80°; B2-C4-C6-O7 -66°; hydrogen bond O3-H···O5 2.21 Å; hydrogen bond O5-H···O7 2.22 Å | 4.44 |
| 3 | H14-O1-B2-O3 -3°; O1-B2-O3-H15 3°; O1-B2-C4-O5 173°; B2-C4-O5-H17 24°; B2-C4-C6-O7 -51°; hydrogen bond O5-H···O3 2.22 Å | 4.63 |
| 4 | H14-O1-B2-O3 -179°; O1-B2-O3-H15 178°; O1-B2-C4-O5 0°; B2-C4-O5-H17 -153°; B2-C4-C6-O7 -47°; hydrogen bond O1-H···O5 2.13 Å | 6.66 |

OB(O)[C@@H](O)[C@@H](O)Cc1ccc(C(F)(F)F)cc1

| conformer | shape | ΔE (kcal/mol) |
| --- | --- | --- |
| 1 | H19-O1-B2-O3 2°; O1-B2-O3-H20 179°; O1-B2-C4-O5 -175°; B2-C4-O5-H22 176°; B2-C4-C6-O7 -178°; hydrogen bond O3-H···O5 2.14 Å | 0.00 |
| 2 | H19-O1-B2-O3 179°; O1-B2-O3-H20 1°; O1-B2-C4-O5 2°; B2-C4-O5-H22 169°; B2-C4-C6-O7 -175°; hydrogen bond O1-H···O5 2.14 Å; hydrogen bond O5-H···O7 2.27 Å | 1.49 |
| 3 | H19-O1-B2-O3 179°; O1-B2-O3-H20 -1°; O1-B2-C4-O5 -87°; B2-C4-O5-H22 -52°; B2-C4-C6-O7 -48°; hydrogen bond O1-H···O7 2.00 Å | 2.83 |
| 4 | H19-O1-B2-O3 2°; O1-B2-O3-H20 175°; O1-B2-C4-O5 97°; B2-C4-O5-H22 71°; B2-C4-C6-O7 -59°; hydrogen bond O3-H···O7 1.97 Å | 3.88 |

OB(O)[C@@H](O)[C@@H](O)Cc1ccncc1

| conformer | shape | ΔE (kcal/mol) |
| --- | --- | --- |
| 1 | H15-O1-B2-O3 179°; O1-B2-O3-H16 2°; O1-B2-C4-O5 7°; B2-C4-O5-H18 176°; B2-C4-C6-O7 -179°; hydrogen bond O1-H···O5 2.14 Å | 0.00 |
| 2 | H15-O1-B2-O3 0°; O1-B2-O3-H16 -176°; O1-B2-C4-O5 18°; B2-C4-O5-H18 -14°; B2-C4-C6-O7 58°; hydrogen bond O3-H···O7 1.93 Å; hydrogen bond O5-H···O1 2.16 Å | 0.51 |
| 3 | H15-O1-B2-O3 -176°; O1-B2-O3-H16 0°; O1-B2-C4-O5 -165°; B2-C4-O5-H18 -11°; B2-C4-C6-O7 60°; hydrogen bond O1-H···O7 1.96 Å; hydrogen bond O5-H···O3 2.15 Å | 1.89 |
| 4 | H15-O1-B2-O3 -3°; O1-B2-O3-H16 177°; O1-B2-C4-O5 170°; B2-C4-O5-H18 -90°; B2-C4-C6-O7 -43°; hydrogen bond O3-H···O5 2.20 Å | 4.86 |

OB(O)[C@@H](O)[C@H](O)Cc1ccncc1

| conformer | shape | ΔE (kcal/mol) |
| --- | --- | --- |
| 1 | H15-O1-B2-O3 -179°; O1-B2-O3-H16 0°; O1-B2-C4-O5 10°; B2-C4-O5-H18 83°; B2-C4-C6-O7 -64°; hydrogen bond O1-H···O5 2.23 Å; hydrogen bond O5-H···O7 2.22 Å | 0.00 |
| 2 | H15-O1-B2-O3 1°; O1-B2-O3-H16 -3°; O1-B2-C4-O5 4°; B2-C4-O5-H18 -13°; B2-C4-C6-O7 -58°; hydrogen bond O5-H···O1 2.15 Å | 2.74 |
| 3 | H15-O1-B2-O3 177°; O1-B2-O3-H16 -177°; O1-B2-C4-O5 79°; B2-C4-O5-H18 63°; B2-C4-C6-O7 -59°; hydrogen bond O3-H···O7 1.94 Å | 3.43 |
| 4 | H15-O1-B2-O3 177°; O1-B2-O3-H16 2°; O1-B2-C4-O5 -85°; B2-C4-O5-H18 -151°; B2-C4-C6-O7 -53°; hydrogen bond O1-H···O7 1.91 Å | 3.67 |